Computed bonds broken and formed (gas phase, 298.15 K, bond dissociation enthalpies in kJ/mol, machine-learned potential, ±2 kJ/mol)

CB(C)CC(C)C + CCl (chloromethane) → C (methane) + CB(C)CC(C)CCl
Broken: H-C in CB(C)CC(C)C 425.2, C-Cl in CCl (chloromethane) 349.7
Formed: H-C in C (methane) 438.0, C-Cl in CB(C)CC(C)CCl 359.6
ΔH = 774.9 - 797.6 = -22.7 kJ/mol

Nc1cc(Br)ccn1 + BrBr (bromine) → Brc1ccnc(Br)c1 + NBr
Broken: C-N in Nc1cc(Br)ccn1 441.9, Br-Br in BrBr (bromine) 192.5
Formed: C-Br in Brc1ccnc(Br)c1 322.4, N-Br in NBr 217.8
ΔH = 634.4 - 540.2 = 94.2 kJ/mol

OCC1CCN(Cl)C1 + C (methane) → CN1CCC(CO)C1 + Cl (hydrogen chloride)
Broken: N-Cl in OCC1CCN(Cl)C1 239.7, C-H in C (methane) 438.0
Formed: N-C in CN1CCC(CO)C1 335.6, Cl-H in Cl (hydrogen chloride) 431.1
ΔH = 677.7 - 766.7 = -89.0 kJ/mol